Relaxed molecules: calculated positions (Å); atoms in the order of the SMILES, hydrogens last

NC1=CCC[C@@H]1c1ccc(C(F)(F)F)cc1:

Bonds of each atom but hydrogen, with their lengths:
N1: C2 1.38, H17 1.01, H18 1.01
C2: N1 1.38, C3 1.34, C6 1.52
C3: C2 1.34, C4 1.50, H19 1.09
C4: C3 1.50, C5 1.54, H20 1.09, H21 1.09
C5: C4 1.54, C6 1.54, H22 1.10, H23 1.09
C6: C2 1.52, C5 1.54, C7 1.51, H24 1.10
C7: C6 1.51, C8 1.39, C16 1.40
C8: C7 1.39, C9 1.39, H25 1.09
C9: C8 1.39, C10 1.38, H26 1.08
C10: C9 1.38, C11 1.50, C15 1.40
C11: C10 1.50, F12 1.34, F13 1.34, F14 1.34
F12: C11 1.34
F13: C11 1.34
F14: C11 1.34
C15: C10 1.40, C16 1.38, H27 1.08
C16: C7 1.40, C15 1.38, H28 1.08

Angles: N1–C2–C3 129°, N1–C2–C6 119°, C3–C2–C6 111°, C2–C3–C4 112°, C3–C4–C5 102°, C4–C5–C6 106°, C2–C6–C5 103°, C2–C6–C7 114°, C5–C6–C7 114°, C6–C7–C8 121°, C6–C7–C16 120°, C8–C7–C16 119°, C7–C8–C9 121°, C8–C9–C10 120°, C9–C10–C11 120°, C9–C10–C15 120°, C11–C10–C15 119°, C10–C11–F12 112°, C10–C11–F13 112°, C10–C11–F14 112°, F12–C11–F13 107°, F12–C11–F14 107°, F13–C11–F14 107°, C10–C15–C16 120°, C7–C16–C15 121°

atom x y z
N1 0.31 2.75 -0.56
C2 0.70 2.14 0.62
C3 1.66 2.49 1.48
C4 1.60 1.69 2.75
C5 0.70 0.50 2.35
C6 -0.14 1.00 1.16
C7 -0.44 -0.07 0.14
C8 -1.74 -0.52 -0.08
C9 -2.00 -1.52 -1.01
C10 -0.96 -2.07 -1.74
C11 -1.23 -3.11 -2.78
F12 -1.44 -2.57 -3.99
F13 -2.32 -3.84 -2.49
F14 -0.21 -3.97 -2.91
C15 0.35 -1.62 -1.54
C16 0.60 -0.63 -0.61
H17 -0.02 2.11 -1.27
H18 0.99 3.39 -0.94
H19 2.35 3.32 1.32
H20 1.16 2.27 3.56
H21 2.58 1.35 3.09
H22 1.33 -0.33 2.01
H23 0.09 0.13 3.17
H24 -1.10 1.41 1.51
H25 -2.56 -0.08 0.48
H26 -3.01 -1.86 -1.17
H27 1.16 -2.06 -2.11
H28 1.61 -0.28 -0.45

CC(=O)[C@@H]1COC(=O)[C@@H]1F:

Bonds of each atom but hydrogen, with their lengths:
C1: C2 1.50, H11 1.09, H12 1.08, H13 1.09
C2: C1 1.50, O3 1.21, C4 1.51
O3: C2 1.21
C4: C2 1.51, C5 1.52, C9 1.52, H14 1.09
C5: C4 1.52, O6 1.44, H15 1.09, H16 1.09
O6: C5 1.44, C7 1.36
C7: O6 1.36, O8 1.19, C9 1.53
O8: C7 1.19
C9: C4 1.52, C7 1.53, F10 1.40, H17 1.08
F10: C9 1.40

Angles: C1–C2–O3 123°, C1–C2–C4 117°, O3–C2–C4 120°, C2–C4–C5 114°, C2–C4–C9 115°, C5–C4–C9 102°, C4–C5–O6 106°, C5–O6–C7 111°, O6–C7–O8 124°, O6–C7–C9 109°, O8–C7–C9 127°, C4–C9–C7 103°, C4–C9–F10 110°, C7–C9–F10 107°

atom x y z
C1 -1.50 0.28 1.80
C2 -1.39 -0.10 0.35
O3 -2.26 -0.70 -0.24
C4 -0.14 0.34 -0.38
C5 0.04 -0.30 -1.75
O6 1.45 -0.24 -2.02
C7 2.15 -0.08 -0.87
O8 3.34 0.00 -0.82
C9 1.17 -0.01 0.30
F10 1.09 -1.29 0.85
H11 -1.29 1.34 1.94
H12 -2.49 0.04 2.17
H13 -0.75 -0.27 2.37
H14 -0.17 1.43 -0.48
H15 -0.28 -1.34 -1.75
H16 -0.47 0.23 -2.55
H17 1.51 0.67 1.07